# Calculated reaction thermochemistry (gas phase, 298.15 K, machine-learned potential, ±3 kJ/mol)

| reaction | reaction enthalpy (kJ/mol) |
| --- | --- |
| CS(=O)(=O)N1CC(O)CC1=O + ClCl (chlorine) = CS(=O)(=O)N1C(=O)CC(O)C1Cl + Cl (hydrogen chloride) | -129 |
| CS(=O)(=O)N1CC(O)CC1=O = CS(=O)(=O)N1CC(=O)CC1=O + [H][H] (hydrogen) | 71 |
| CSC1CC(=O)N(C#N)C1 + OO (hydrogen peroxide) = CS(=O)C1CC(=O)N(C#N)C1 + O (water) | -217 |
| CSC1CC(=O)N(C#N)C1 + ClCl (chlorine) = CSC1CN(C#N)C(=O)C1Cl + Cl (hydrogen chloride) | -108 |